Bond lengths and angles, calculated (isolated molecules, atoms numbered as in the SMILES, hydrogens last)

Cc1ccc(C[C@H](CN)Oc2ccccc2)cc1:

bond	length (Å)
C1-C2	1.503
C2:C3	1.394
C3:C4	1.390
C4:C5	1.395
C5-C6	1.504
C6-C7	1.530
C7-C8	1.520
C8-N9	1.454
C7-O10	1.427
O10-C11	1.362
C11:C12	1.397
C12:C13	1.385
C13:C14	1.394
C14:C15	1.386
C15:C16	1.395
C5:C17	1.394
C17:C18	1.390
C18:C2	1.394
C16:C11	1.393

angle	value (degrees)
C1-C2-C3	121.1
C1-C2-C18	120.9
C3-C2-C18	118.0
C2-C3-C4	121.0
C3-C4-C5	121.0
C4-C5-C6	120.5
C4-C5-C17	118.0
C6-C5-C17	121.5
C5-C6-C7	112.1
C6-C7-C8	112.4
C6-C7-O10	110.5
C8-C7-O10	105.3
C7-C8-N9	115.3
C7-O10-C11	119.3

Cc1ccc(C[C@H](CN)c2ccccc2)cc1:

bond	length (Å)
C1-C2	1.503
C2:C3	1.393
C3:C4	1.390
C4:C5	1.394
C5-C6	1.503
C6-C7	1.540
C7-C8	1.533
C8-N9	1.456
C7-C10	1.509
C10:C11	1.393
C11:C12	1.391
C12:C13	1.389
C13:C14	1.392
C14:C15	1.390
C5:C16	1.395
C16:C17	1.389
C17:C2	1.395
C15:C10	1.397

angle	value (degrees)
C1-C2-C3	121.1
C1-C2-C17	120.8
C3-C2-C17	118.0
C2-C3-C4	121.1
C3-C4-C5	120.9
C4-C5-C6	121.5
C4-C5-C16	118.1
C6-C5-C16	120.4
C5-C6-C7	112.5
C6-C7-C8	110.2
C6-C7-C10	111.1
C8-C7-C10	112.3
C7-C8-N9	116.0
C7-C10-C11	120.7

N#C[C@H](CN)CB(O)O:

bond	length (Å)
N1#C2	1.158
C2-C3	1.468
C3-C4	1.533
C4-N5	1.455
C3-C6	1.536
C6-B7	1.589
B7-O8	1.367
B7-O9	1.364

angle	value (degrees)
N1-C2-C3	175.8
C2-C3-C4	109.3
C2-C3-C6	110.0
C4-C3-C6	111.2
C3-C4-N5	109.4
C3-C6-B7	115.9
C6-B7-O8	124.6
C6-B7-O9	117.1
O8-B7-O9	117.6

N#C[C@H](CN)CC=O:

bond	length (Å)
N1#C2	1.157
C2-C3	1.466
C3-C4	1.535
C4-N5	1.457
C3-C6	1.527
C6-C7	1.502
C7=O8	1.208

angle	value (degrees)
N1-C2-C3	177.7
C2-C3-C4	109.1
C2-C3-C6	110.0
C4-C3-C6	112.3
C3-C4-N5	110.2
C3-C6-C7	112.6
C6-C7-O8	124.4

N#CC[C@H](CN)C(F)F:

bond	length (Å)
N1#C2	1.156
C2-C3	1.462
C3-C4	1.532
C4-C5	1.525
C5-N6	1.461
C4-C7	1.511
C7-F8	1.364
C7-F9	1.361

angle	value (degrees)
N1-C2-C3	178.2
C2-C3-C4	111.2
C3-C4-C5	112.1
C3-C4-C7	109.8
C5-C4-C7	110.4
C4-C5-N6	109.8
C4-C7-F8	110.0
C4-C7-F9	110.0
F8-C7-F9	106.6